**Calculated tautomeric equilibria (isolated molecules, 298.15 K, ±0.3 to 0.7 kcal/mol)**

tautomer A	tautomer B	ΔH (A to B) (kcal/mol)	ΔG (A to B) (kcal/mol)
C[Si](C)(C)c1nnc[nH]1	C[Si](C)(C)c1nc[nH]n1	-3.5	-3.4
C[Si](C)(C)c1nnc[nH]1	C[Si](C)(C)c1ncn[nH]1	-5.5	-5.5
O=C(NCCl)NCCc1ccccc1	OC(=NCCc1ccccc1)NCCl	16.3	16.7
O=C(NCCl)NCCc1ccccc1	OC(=NCCl)NCCc1ccccc1	15.3	15.4
NCC(N)C(=O)O	N=C(CN)C(O)O	20.1	19.3
NCC(N)C(=O)O	N=CC(N)C(O)O	21.3	20.9
NCC(N)C(=O)O	NC=C(N)C(O)O	21.2	20.3
NCC(N)C(=O)O	NCC(N)=C(O)O	22.7	22.0
N#CC(CCO)C(=O)NCCc1ccccc1	N#CC(CCO)=C(O)NCCc1ccccc1	17.3	16.2
N#CC(CCO)C(=O)NCCc1ccccc1	N#CC(CCO)C(O)=NCCc1ccccc1	16.9	15.5
CC(=O)Oc1ccc(C2CC2)s1	C=C(O)Oc1ccc(C2CC2)s1	25.7	25.9
CCC(=O)OO	CC=C(O)OO	27.5	27.0
N#CCOC(=O)CC=O	N#CCOC(=O)C=CO	-3.7	-2.5
C#CCC(C)(C)OC(C)=O	C#CCC(C)(C)OC(=C)O	27.4	28.0
CN(C)C(N)C(=O)OCN	CN(C)C(=N)C(O)OCN	11.7	11.0
CN(C)C(N)C(=O)OCN	CN(C)C(N)=C(O)OCN	23.1	22.3
C=CC(C=O)C(N)=O	C=CC(C=O)C(=N)O	12.5	12.3
C=CC(C=O)C(N)=O	C=CC(=CO)C(N)=O	-5.8	-4.3
C=CC(C=O)C(N)=O	C=CC(=CO)C(=N)O	6.7	8.5
C=CC(C=O)C(N)=O	C=CC(C=O)=C(N)O	-2.0	-0.3
COC1CCC(=O)C(C(C)C)C1	COC1CCC(O)=C(C(C)C)C1	9.5	9.0
COC1CCC(=O)C(C(C)C)C1	COC1CC=C(O)C(C(C)C)C1	10.5	10.2